**Conformers, computed (isolated molecules, atoms numbered as in the SMILES, hydrogens last, from a machine-learned potential, ±0.004 eV)**

C=Cc1cccc(/C=C/CCl)c1:

conformer  shape                                                      relative energy (eV)
1          C1-C2-C3-C4 -176°; C6-C7-C8-C9 -10°; C8-C9-C10-Cl11 -117°  0.000
2          C1-C2-C3-C4 -3°; C6-C7-C8-C9 171°; C8-C9-C10-Cl11 117°     0.001
3          C1-C2-C3-C4 -180°; C6-C7-C8-C9 -8°; C8-C9-C10-Cl11 118°    0.001
4          C1-C2-C3-C4 -4°; C6-C7-C8-C9 13°; C8-C9-C10-Cl11 117°      0.003
5          C1-C2-C3-C4 -180°; C6-C7-C8-C9 -163°; C8-C9-C10-Cl11 117°  0.005

C=Cc1cccc(/C=C\CCl)c1:

conformer  shape                                                      relative energy (eV)
1          C1-C2-C3-C4 171°; C6-C7-C8-C9 -141°; C8-C9-C10-Cl11 -103°  0.000
2          C1-C2-C3-C4 -7°; C6-C7-C8-C9 142°; C8-C9-C10-Cl11 104°     0.019
3          C1-C2-C3-C4 1°; C6-C7-C8-C9 -40°; C8-C9-C10-Cl11 104°      0.026
4          C1-C2-C3-C4 -173°; C6-C7-C8-C9 41°; C8-C9-C10-Cl11 -105°   0.027